Acidities (calculated, isolated molecules, 298.15 K, from a machine-learned potential, ±2 kJ/mol):

NC(CCO)CC(=O)O

ion formed: atom; deprotonation enthalpy (kJ/mol)
NC(CCO)CC(=O)[O-]: O; 1402
NC([CH-]C(=O)O)CCO: C; 1494

N#CCC(=O)NCC(=O)O

N#CCC(=O)NCC(=O)[O-]: O; 1367
N#C[CH-]C(=O)NCC(=O)O: C; 1368
N#CCC(=O)[N-]CC(=O)O: N; 1377
N#CCC(=O)N[CH-]C(=O)O: C; 1460

NC(c1csnn1)c1nsnc1O

NC(c1csnn1)c1nsnc1[O-]: O; 1366

N#CCNS(=O)(=O)CC(N)=O

N#CC[N-]S(=O)(=O)CC(N)=O: N; 1364
N#CCNS(=O)(=O)CC([NH-])=O: N; 1399
N#CCNS(=O)(=O)[CH-]C(N)=O: C; 1403
N#C[CH-]NS(=O)(=O)CC(N)=O: C; 1443

COC(=O)C(=O)CC(=O)O

COC(=O)C(=O)[CH-]C(=O)O: C; 1348
COC(=O)C(=O)CC(=O)[O-]: O; 1383